Conformers of CO/C(Cc1ccc(C#N)cc1)=N/O, calculated (gas phase, atoms numbered as in the SMILES, hydrogens last, ±0.4 kJ/mol)

conformer: shape | relative energy (kJ/mol)
1: C1-O2-C3-C4 -176°; O2-C3-C4-C5 85°; C3-C4-C5-C6 91°; C3-N13-O14-H24 -178° | 0.0
2: C1-O2-C3-C4 176°; O2-C3-C4-C5 -81°; C3-C4-C5-C6 103°; C3-N13-O14-H24 175° | 0.0
3: C1-O2-C3-C4 31°; O2-C3-C4-C5 67°; C3-C4-C5-C6 -141°; C3-N13-O14-H24 -179° | 29.5